## Conformers (computed, gas phase, atoms numbered as in the SMILES, hydrogens last, ±0.1 kcal/mol)

### C[C@H](c1cocn1)[C@H]1[C@@H]2CCC[C@H]2COC[C@@H]1OC(F)(F)F

{"conformer": "1", "shape": "C1-C2-C3-C4 0°; C1-C2-C8-C9 86°; C16-C17-O18-C19 99°; C17-O18-C19-F20 -57°", "relative_energy_kcal_per_mol": 0.00}
{"conformer": "2", "shape": "C1-C2-C3-C4 -3°; C1-C2-C8-C9 -69°; C16-C17-O18-C19 95°; C17-O18-C19-F20 55°", "relative_energy_kcal_per_mol": 0.03}
{"conformer": "3", "shape": "C1-C2-C3-C4 139°; C1-C2-C8-C9 -70°; C16-C17-O18-C19 130°; C17-O18-C19-F20 -179°", "relative_energy_kcal_per_mol": 1.23}
{"conformer": "4", "shape": "C1-C2-C3-C4 115°; C1-C2-C8-C9 -178°; C16-C17-O18-C19 97°; C17-O18-C19-F20 -176°", "relative_energy_kcal_per_mol": 2.63}

### C[C@H](c1cocn1)[C@H]1[C@@H]2CCC[C@@H]2COC[C@H]1OC(F)(F)F

{"conformer": "1", "shape": "C1-C2-C3-C4 122°; C1-C2-C8-C9 -73°; C16-C17-O18-C19 -80°; C17-O18-C19-F20 -173°", "relative_energy_kcal_per_mol": 0.00}
{"conformer": "2", "shape": "C1-C2-C3-C4 -4°; C1-C2-C8-C9 -71°; C16-C17-O18-C19 -80°; C17-O18-C19-F20 -56°", "relative_energy_kcal_per_mol": 0.09}
{"conformer": "3", "shape": "C1-C2-C3-C4 -7°; C1-C2-C8-C9 -64°; C16-C17-O18-C19 -88°; C17-O18-C19-F20 175°", "relative_energy_kcal_per_mol": 1.44}
{"conformer": "4", "shape": "C1-C2-C3-C4 122°; C1-C2-C8-C9 61°; C16-C17-O18-C19 -75°; C17-O18-C19-F20 -49°", "relative_energy_kcal_per_mol": 3.58}

### CC(=O)CC[C@H](Br)CC(=O)O

{"conformer": "1", "shape": "C1-C2-C4-C5 169°; C2-C4-C5-C6 -65°; C4-C5-C6-Br7 -62°; C5-C6-C8-C9 -179°; C6-C8-C9-O10 -134°", "relative_energy_kcal_per_mol": 0.00}
{"conformer": "2", "shape": "C1-C2-C4-C5 176°; C2-C4-C5-C6 -180°; C4-C5-C6-Br7 -66°; C5-C6-C8-C9 -72°; C6-C8-C9-O10 -14°", "relative_energy_kcal_per_mol": 0.05}
{"conformer": "3", "shape": "C1-C2-C4-C5 -179°; C2-C4-C5-C6 -176°; C4-C5-C6-Br7 68°; C5-C6-C8-C9 -54°; C6-C8-C9-O10 111°", "relative_energy_kcal_per_mol": 0.98}
{"conformer": "4", "shape": "C1-C2-C4-C5 -171°; C2-C4-C5-C6 86°; C4-C5-C6-Br7 67°; C5-C6-C8-C9 -175°; C6-C8-C9-O10 -135°", "relative_energy_kcal_per_mol": 1.03}
{"conformer": "5", "shape": "C1-C2-C4-C5 -173°; C2-C4-C5-C6 82°; C4-C5-C6-Br7 65°; C5-C6-C8-C9 77°; C6-C8-C9-O10 -16°", "relative_energy_kcal_per_mol": 1.22}

### C=C(C)/C=C/C=C/C=C/c1ccc([N+](=O)[O-])cc1

{"conformer": "1", "shape": "C1-C2-C4-C5 180°; C4-C5-C6-C7 -180°; C6-C7-C8-C9 179°; C8-C9-C10-C11 176°; C12-C13-N14-O15 0°", "relative_energy_kcal_per_mol": 0.00}
{"conformer": "2", "shape": "C1-C2-C4-C5 30°; C4-C5-C6-C7 -180°; C6-C7-C8-C9 -179°; C8-C9-C10-C11 3°; C12-C13-N14-O15 -179°", "relative_energy_kcal_per_mol": 3.18}
{"conformer": "3", "shape": "C1-C2-C4-C5 -180°; C4-C5-C6-C7 180°; C6-C7-C8-C9 -24°; C8-C9-C10-C11 -15°; C12-C13-N14-O15 -179°", "relative_energy_kcal_per_mol": 3.36}
{"conformer": "4", "shape": "C1-C2-C4-C5 -31°; C4-C5-C6-C7 180°; C6-C7-C8-C9 -26°; C8-C9-C10-C11 168°; C12-C13-N14-O15 1°", "relative_energy_kcal_per_mol": 6.51}